**Bond dissociation enthalpies, computed (isolated molecules, 298.15 K, from a machine-learned potential, ±0.5 kcal/mol)**

COCNC(=O)CC(C)=O

bond,radicals formed,bond dissociation enthalpy (kcal/mol)
N-H,COC[N]C(=O)CC(C)=O + hydrogen atom ([H]),110.9
C-N,COC[NH] + CC(=O)C[C]=O,99.3
C-N,[CH2]OC + CC(=O)CC([NH])=O,98.0
C-H,[CH2]OCNC(=O)CC(C)=O + hydrogen atom ([H]),96.7
C-H,[CH2]C(=O)CC(=O)NCOC + hydrogen atom ([H]),96.1
C-H,CO[CH]NC(=O)CC(C)=O + hydrogen atom ([H]),94.4
C-H,COCNC(=O)[CH]C(C)=O + hydrogen atom ([H]),91.0
C-C,COCNC(=O)C[C]=O + methyl radical ([CH3]),86.2
C-O,methyl radical ([CH3]) + CC(=O)CC(=O)NC[O],84.4
C-C,COCN[C]=O + [CH2]C(C)=O,82.6
C-O,methoxy radical (C[O]) + [CH2]NC(=O)CC(C)=O,81.8
C-C,[CH2]C(=O)NCOC + acetyl radical (C[C]=O),80.6

COCNC(=O)CC1CC1

bond,radicals formed,bond dissociation enthalpy (kcal/mol)
C-H,COCNC(=O)CC1[CH]C1 + hydrogen atom ([H]),108.9
N-H,COC[N]C(=O)CC1CC1 + hydrogen atom ([H]),108.3
C-H,COCNC(=O)C[C]1CC1 + hydrogen atom ([H]),105.3
C-N,COC[NH] + O=[C]CC1CC1,96.9
C-H,[CH2]OCNC(=O)CC1CC1 + hydrogen atom ([H]),96.8
C-N,[CH2]OC + [NH]C(=O)CC1CC1,96.0
C-H,CO[CH]NC(=O)CC1CC1 + hydrogen atom ([H]),94.9
C-C,[CH2]C(=O)NCOC + [CH]1CC1,94.7
C-H,COCNC(=O)[CH]C1CC1 + hydrogen atom ([H]),90.4
C-C,COCN[C]=O + [CH2]C1CC1,84.4
C-O,methyl radical ([CH3]) + [O]CNC(=O)CC1CC1,83.5
C-O,methoxy radical (C[O]) + [CH2]NC(=O)CC1CC1,81.7